Calculated conformers of C[C@H](C(=O)n1cc2cccc(C#N)c2c1)N1CCCCCC1 (isolated molecules, atoms numbered as in the SMILES, hydrogens last, ±0.004 eV)

| conformer | shape | relative energy (eV) |
| --- | --- | --- |
| 1 | C1-C2-C3-O4 -9°; C2-C3-N5-C6 -176°; C1-C2-N16-C17 56° | 0.000 |
| 2 | C1-C2-C3-O4 103°; C2-C3-N5-C6 172°; C1-C2-N16-C17 -178° | 0.047 |
| 3 | C1-C2-C3-O4 -101°; C2-C3-N5-C6 -178°; C1-C2-N16-C17 -171° | 0.090 |
| 4 | C1-C2-C3-O4 103°; C2-C3-N5-C6 -4°; C1-C2-N16-C17 -179° | 0.092 |
| 5 | C1-C2-C3-O4 -12°; C2-C3-N5-C6 -1°; C1-C2-N16-C17 -77° | 0.129 |